**Calculated reaction enthalpies from bond strengths (gas phase, 298.15 K, bond dissociation enthalpies in kcal/mol, from a machine-learned potential, ±0.6 kcal/mol)**

CC(=O)c1ccc2ccc(C(C)C)nc2c1 + Cl → CCl + CCc1ccc2ccc(C(C)=O)cc2n1
Broken: C-C in CC(=O)c1ccc2ccc(C(C)C)nc2c1 76.3, Cl-H in Cl 103.0
Formed: C-Cl in CCl 83.6, C-H in CCc1ccc2ccc(C(C)=O)cc2n1 86.8
ΔH = 179.3 - 170.4 = 8.9 kcal/mol

CC(=O)c1ccc2ccc(C=O)nc2c1 + F → O=CF + CC(=O)c1ccc2cccnc2c1
Broken: C-C in CC(=O)c1ccc2ccc(C=O)nc2c1 93.1, F-H in F 136.3
Formed: C-F in O=CF 120.5, C-H in CC(=O)c1ccc2cccnc2c1 106.5
ΔH = 229.4 - 227.0 = 2.4 kcal/mol